**Calculated tautomers (gas phase, 298.15 K, ±0.6 kcal/mol)**

tautomer A: tautomer B, ΔH (A to B) (kcal/mol), ΔG (A to B) (kcal/mol), B at equilibrium (%)
- C=C(O)COC(=O)OCc1cccs1: CC(=O)COC(=O)OCc1cccs1, -9.4, -10.5, >99
- CC(O)=COC(=O)OCc1cccs1: CC(=O)COC(=O)OCc1cccs1, -8.5, -8.8, >99
- C=C(O)NCOC(=O)OCS(C)=O: CC(=O)NCOC(=O)OCS(C)=O, -25.6, -24.2, >99
- CC(O)=NCOC(=O)OCS(C)=O: CC(=O)NCOC(=O)OCS(C)=O, -14.8, -13.8, >99
- C=C(O)OCOC(=O)OCC(C)(C)C: CC(=O)OCOC(=O)OCC(C)(C)C, -24.6, -26.0, >99
- CC(=O)OCOC(=O)OCC=C(O)O: CC(=O)OCOC(=O)OCCC(=O)O, -17.7, -18.9, >99
- C=C(O)OCOC(=O)OCC=C(O)O: CC(=O)OCOC(=O)OCCC(=O)O, -44.4, -46.5, >99
- C=C(O)OCOC(=O)OCCC(=O)O: CC(=O)OCOC(=O)OCCC(=O)O, -26.4, -28.2, >99
- C=C(O)OCOC(=O)OC[Si](C)(C)C: CC(=O)OCOC(=O)OC[Si](C)(C)C, -27.3, -27.8, >99
- CCCOC(=O)OCN=C(C)O: CCCOC(=O)OCNC(C)=O, -12.9, -14.2, >99
- C=C(O)NCOC(=O)OCCC: CCCOC(=O)OCNC(C)=O, -23.2, -24.2, >99